Calculated conformers (isolated molecules, atoms numbered as in the SMILES, hydrogens last, from a machine-learned potential, ±0.4 kJ/mol):

COC(=O)NN(C(=O)N[C@@H]1C[C@]1(F)C#N)c1cnns1

| conformer | shape | energy above the lowest (kJ/mol) |
| --- | --- | --- |
| 1 | C1-O2-C3-O4 -1°; O2-C3-N5-N6 -26°; C3-N5-N6-C7 97°; N5-N6-C7-O8 -171°; N6-C7-N9-C10 -178° | 0.0 |
| 2 | C1-O2-C3-O4 -3°; O2-C3-N5-N6 -27°; C3-N5-N6-C7 104°; N5-N6-C7-O8 -175°; N6-C7-N9-C10 -180° | 4.4 |
| 3 | C1-O2-C3-O4 1°; O2-C3-N5-N6 -158°; C3-N5-N6-C7 -101°; N5-N6-C7-O8 177°; N6-C7-N9-C10 177° | 6.1 |
| 4 | C1-O2-C3-O4 -1°; O2-C3-N5-N6 159°; C3-N5-N6-C7 102°; N5-N6-C7-O8 -178°; N6-C7-N9-C10 176° | 11.1 |
| 5 | C1-O2-C3-O4 0°; O2-C3-N5-N6 -20°; C3-N5-N6-C7 94°; N5-N6-C7-O8 -171°; N6-C7-N9-C10 -178° | 12.4 |

CC(C)/C(CCc1ccccc1)=N/O

| conformer | shape | energy above the lowest (kJ/mol) |
| --- | --- | --- |
| 1 | C1-C2-C4-C5 74°; C2-C4-C5-C6 103°; C4-C5-C6-C7 -58°; C5-C6-C7-C8 -84°; C4-N13-O14-H31 -179° | 0.0 |
| 2 | C1-C2-C4-C5 65°; C2-C4-C5-C6 119°; C4-C5-C6-C7 -56°; C5-C6-C7-C8 92°; C4-N13-O14-H31 -177° | 2.7 |
| 3 | C1-C2-C4-C5 55°; C2-C4-C5-C6 -104°; C4-C5-C6-C7 178°; C5-C6-C7-C8 -97°; C4-N13-O14-H31 178° | 3.7 |
| 4 | C1-C2-C4-C5 -161°; C2-C4-C5-C6 97°; C4-C5-C6-C7 -178°; C5-C6-C7-C8 -88°; C4-N13-O14-H31 -179° | 5.2 |